## Computed geometry (isolated molecules, Å, at the energy minimum)

17
C4H8O4S
H 1.15 -3.07 0.49
O -0.26 -0.42 2.30
C 1.16 -2.35 1.31
H -0.58 1.41 0.56
H 0.56 2.80 -1.82
O -0.92 1.38 -1.49
S -0.33 -1.41 1.27
H 1.16 -2.87 2.27
O 0.91 0.29 -0.43
C -0.20 -0.59 -0.30
H -0.44 -1.20 -1.16
C -0.40 0.85 -0.35
H -1.03 3.09 -2.57
H 2.00 -1.67 1.24
H -0.82 3.34 -0.82
O -1.45 -2.30 1.17
C -0.52 2.73 -1.68

Structure: CO[C@@H]1O[C@H]1S(C)(=O)=O

16
C4H8O3S
H -2.37 0.88 -2.56
H -0.23 -1.18 2.38
C 0.97 -0.05 0.15
H -1.99 -0.79 -2.05
H 0.01 0.07 3.63
H -1.03 -0.00 -3.33
C -1.57 0.16 -2.39
H 2.03 -0.20 0.31
C 0.37 -0.07 -1.17
H 1.43 -0.62 2.80
S 0.26 0.96 1.47
C 0.38 -0.34 2.70
O 1.31 1.96 1.78
H 0.97 -0.31 -2.04
O 0.20 -1.17 -0.27
O -0.72 0.71 -1.40

Structure: CO[C@@H]1O[C@@H]1[S@@](C)=O